Calculated geometry (isolated molecules, Å, at the energy minimum)

CC(=O)CC[C@@H](CC=O)[N+](=O)[O-], C7H11NO4

23
CC(=O)CC[C@@H](CC=O)[N+](=O)[O-] C7H11NO4
C -0.3940 -0.2676 -1.3949
H -0.0034 0.5441 2.8175
H 2.0662 -1.7921 -1.5522
C -1.1336 0.1588 1.0226
H -1.3864 -0.8951 1.1127
H 1.4811 -1.2291 -3.1123
N -2.2650 0.8749 1.7177
H 2.1953 -0.3579 1.9899
H -0.4965 -1.3302 -1.1674
H -0.7716 -0.1388 -2.4135
C 0.1675 0.4651 1.7403
O 1.0323 -1.6498 0.9876
H -0.9060 1.6321 -0.5250
O 1.5295 1.0652 -0.9209
H 0.5862 1.4209 1.4275
O -2.0230 1.9368 2.2697
C -1.2159 0.5899 -0.4433
H -2.2632 0.5217 -0.7366
C 1.9510 -0.9090 -2.1831
C 1.0798 0.0693 -1.4483
O -3.3685 0.3588 1.6392
H 2.9254 -0.4731 -2.3788
C 1.2127 -0.5952 1.5517

Rotational constants (GHz): 1.647, 0.589, 0.532

CC(=O)CC[C@@H](CC=O)c1ccccc1, C13H16O2

31
CC(=O)CC[C@@H](CC=O)c1ccccc1 C13H16O2
C 1.6061 -1.1866 3.5878
H -2.4337 1.6251 -4.1376
C 0.5994 -0.9451 2.6569
H 0.7520 1.3980 -0.6115
H -3.3143 0.8649 -2.7904
O -2.4262 -1.1653 -1.2680
H 0.2924 -2.2362 -0.4864
C 2.9394 -1.0459 3.2239
C -1.3582 1.7027 -0.8381
H 2.5136 -0.1340 -0.0106
H 4.2939 -0.5536 1.6319
H -0.0947 1.7669 0.8775
C -2.6114 1.6529 -3.0669
C 2.2510 -0.4277 0.9979
C -0.1898 -0.2940 0.3465
O -0.3294 1.0070 -2.8815
H 1.3472 -1.4834 4.5946
C 3.2589 -0.6654 1.9240
C -0.0576 -1.2582 -0.8363
C -1.3279 1.4118 -2.3215
H 3.7236 -1.2297 3.9444
H -3.0557 2.6051 -2.7783
H -1.1477 -0.4964 0.8321
H 0.6859 -0.9127 -1.5576
H -1.4138 2.7934 -0.7558
H -2.2973 1.3214 -0.4331
C -0.1600 1.1927 -0.0481
C 0.9064 -0.5632 1.3527
H -1.1921 -2.1525 -2.5008
H -0.4381 -1.0551 2.9461
C -1.3217 -1.5370 -1.5938

Rotational constants (GHz): 1.404, 0.308, 0.293

CC(=O)CC[C@@H](CC=O)c1cccs1, C11H14O2S

28
CC(=O)CC[C@@H](CC=O)c1cccs1 C11H14O2S
H -2.5083 0.8542 -1.0194
H -1.1498 -1.1025 -1.7576
H -1.2107 1.3934 0.0141
H 1.8555 -0.6994 -2.3690
H -0.3770 0.4270 -2.1418
C 2.3512 2.5670 0.8155
C 2.0520 1.7842 1.8914
H -2.3008 0.9807 2.3400
C -2.9993 0.3847 1.7505
C -1.6585 0.4999 -0.4284
H 2.8313 3.5304 0.8036
C 1.4220 0.5643 1.5138
C 0.9668 -2.6160 -2.1378
C -2.2292 -0.3501 0.6856
O 0.9474 -2.8818 -3.3148
S 1.8737 1.8258 -0.6548
H 0.5240 -3.3115 -1.3996
H -3.7117 1.0758 1.3011
C 0.6000 -0.6863 -0.5793
H 2.2750 2.0630 2.9095
H 1.1002 -0.1958 2.2111
H 0.3030 -1.4190 0.1740
H 2.4721 -1.6580 -1.0154
C 1.2572 0.4378 0.1621
H -3.5122 -0.3202 2.3969
C -0.6658 -0.2292 -1.3168
O -2.0749 -1.5523 0.7212
C 1.5670 -1.3662 -1.5559

Rotational constants (GHz): 0.604, 0.528, 0.327

CC(=O)CC[C@@H]([SiH3])CC=O, C7H14O2Si

24
CC(=O)CC[C@@H]([SiH3])CC=O C7H14O2Si
H 1.1646 -1.7341 -1.5893
C -0.0683 -0.2884 1.3515
H 0.3332 1.7829 0.8059
H -1.8204 2.3813 -0.1886
Si 0.6016 -0.4480 3.0981
C -0.3299 0.0325 -3.2384
H 1.3676 -1.7615 0.7285
H -0.4090 0.0186 4.0711
C 0.4146 0.1857 -1.9411
C -1.5822 1.3323 0.0597
O -2.1848 0.4305 -0.4750
C -0.5114 1.1552 1.0996
H -0.4933 -1.5288 -1.0744
H 0.9500 -1.8537 3.3907
C 0.9803 -0.8111 0.3538
O 0.9267 1.2377 -1.6166
H -0.9257 1.6178 2.0056
H -0.1465 0.8887 -3.8801
H -0.9551 -0.9290 1.2913
H 1.8159 0.3827 3.2481
C 0.4866 -1.0484 -1.0698
H -1.3949 -0.0343 -3.0103
H -0.0438 -0.8900 -3.7428
H 1.8244 -0.1185 0.3225

Rotational constants (GHz): 1.853, 0.708, 0.607

CC(=O)N[C@@H](C)CC=O, C6H11NO2

20
CC(=O)N[C@@H](C)CC=O C6H11NO2
H -2.8801 -0.1107 -1.7030
C -2.8502 0.3475 -0.7155
C 1.5522 0.0157 -0.6627
H -3.1425 -0.3926 0.0258
H -0.9582 -0.7809 0.5688
H 2.6041 0.2929 -0.5434
C 1.4966 -1.4582 -0.9427
H 0.6484 0.3683 2.6774
C 1.2266 -0.0535 1.8575
H 0.7747 1.5772 0.5396
C -1.4642 0.8940 -0.4794
H 1.1458 -1.1381 1.8947
N -0.6797 0.1616 0.3549
C 0.7245 0.4895 0.5296
H 2.2721 0.2170 2.0013
H 2.1430 -1.8013 -1.7701
H -3.5550 1.1737 -0.7084
O 0.8036 -2.2539 -0.3510
O -1.0740 1.9250 -1.0043
H 1.2120 0.5268 -1.5692

Rotational constants (GHz): 2.345, 1.098, 0.994

CC(=O)N[C@@H](CC#N)CC=O, C7H10N2O2

21
CC(=O)N[C@@H](CC#N)CC=O C7H10N2O2
C -0.3035 0.6525 1.5257
H 0.4265 1.5951 -0.2477
H 2.4232 0.7507 0.9728
H -2.5027 -0.2438 -3.1460
H -0.2597 -1.2302 -0.6348
C 2.0379 -1.3133 0.7342
O -1.6758 1.4741 -1.3639
C 1.8640 0.1100 0.2866
N -0.3236 -0.2331 -0.7559
H 3.0741 -1.6180 0.9554
H -0.4116 -0.3495 1.9392
C -2.2182 -0.7011 -2.2031
H -1.6877 -1.6321 -2.3884
H -3.1292 -0.9173 -1.6470
N 1.0402 2.1344 3.2122
C 0.4169 1.4860 2.4854
H -1.2954 1.0717 1.3628
H 2.3653 0.1983 -0.6819
C -1.3997 0.2888 -1.4151
O 1.1346 -2.1125 0.8401
C 0.4243 0.5895 0.1694

Rotational constants (GHz): 1.440, 0.774, 0.569